## Acidities (computed, gas phase, 298.15 K, ±0.5 kcal/mol)

### CC(C)CC(=O)NCS

| ion formed | atom | deprotonation enthalpy (kcal/mol) |
| --- | --- | --- |
| CC(C)CC(=O)NC[S-] | S | 343.4 |
| CC(C)CC(=O)[N-]CS | N | 349.8 |
| CC(C)[CH-]C(=O)NCS | C | 367.0 |

### COC1CCC=C1O

| ion formed | atom | deprotonation enthalpy (kcal/mol) |
| --- | --- | --- |
| COC1CCC=C1[O-] | O | 353.6 |

### NCCC#CCCN

| ion formed | atom | deprotonation enthalpy (kcal/mol) |
| --- | --- | --- |
| [NH-]CCC#CCCN | N | 391.0 |

### CCC1CCNC(=O)C1

| ion formed | atom | deprotonation enthalpy (kcal/mol) |
| --- | --- | --- |
| CCC1CC[N-]C(=O)C1 | N | 365.5 |
| CCC1[CH-]C(=O)NCC1 | C | 374.6 |

### C#CCC1=CCC1

| ion formed | atom | deprotonation enthalpy (kcal/mol) |
| --- | --- | --- |
| [C-]#CCC1=CCC1 | C | 378.7 |

### Nc1[nH]ncc1NO

| ion formed | atom | deprotonation enthalpy (kcal/mol) |
| --- | --- | --- |
| Nc1[n-]ncc1NO | N | 348.0 |
| [NH-]c1[nH]ncc1NO | N | 354.7 |
| Nc1[nH]ncc1N[O-] | O | 363.2 |
| Nc1[nH]ncc1[N-]O | N | 368.9 |

### COC(O)(S)C[N+](=O)[O-]

| ion formed | atom | deprotonation enthalpy (kcal/mol) |
| --- | --- | --- |
| COC(O)([S-])C[N+](=O)[O-] | S | 330.9 |
| COC(O)(S)[CH-][N+](=O)[O-] | C | 338.8 |

### CSCC(C)[N+](=O)[O-]

| ion formed | atom | deprotonation enthalpy (kcal/mol) |
| --- | --- | --- |
| CSC[C-](C)[N+](=O)[O-] | C | 348.3 |

### Sc1cnc(Cl)cn1

| ion formed | atom | deprotonation enthalpy (kcal/mol) |
| --- | --- | --- |
| [S-]c1cnc(Cl)cn1 | S | 327.4 |